Calculated conformers of CNS(=O)(=O)[C@@H]1CC[C@H](C#N)N1C#Cc1nc(Cl)n[nH]1 (gas phase, atoms numbered as in the SMILES, hydrogens last, machine-learned potential, ±0.1 kcal/mol)

conformer: shape | ΔE (kcal/mol)
- 1: C1-N2-S3-O4 -44°; N2-S3-C6-C7 171° | 0.00
- 2: C1-N2-S3-O4 -43°; N2-S3-C6-C7 170° | 0.00
- 3: C1-N2-S3-O4 -139°; N2-S3-C6-C7 69°; hydrogen bond N20-H···O5 2.27 Å | 1.61